Enthalpies of homolysis, calculated (isolated molecules, 298.15 K, ±0.7 kcal/mol)

**CS(=O)(=O)C1CCCN(C#N)SC1N=Cc1cccnn1**

bond	radicals formed	enthalpy of homolysis (kcal/mol)
C-S	methyl radical ([CH3]) + N#CN1CCCC([S](=O)=O)C(N=Cc2cccnn2)S1	70.1
C-S	C[S](=O)=O + N#CN1CCC[CH]C(N=Cc2cccnn2)S1	67.5
C-N	CS(=O)(=O)C1CCC[N]SC1N=Cc1cccnn1 + [C]#N	101.9
C-N	CS(=O)(=O)C1[CH]SN(C#N)CCC1 + [N]=Cc1cccnn1	69.0
C-C	[CH]=NC1SN(C#N)CCCC1S(C)(=O)=O + [c]1cccnn1	104.9
C-H	[CH2]S(=O)(=O)C1CCCN(C#N)SC1N=Cc1cccnn1 + hydrogen atom ([H])	104.7
C-H	CS(=O)(=O)[C]1CCCN(C#N)SC1N=Cc1cccnn1 + hydrogen atom ([H])	95.5
C-H	CS(=O)(=O)C1[CH]CCN(C#N)SC1N=Cc1cccnn1 + hydrogen atom ([H])	97.6
C-H	CS(=O)(=O)C1C[CH]CN(C#N)SC1N=Cc1cccnn1 + hydrogen atom ([H])	97.0
C-H	CS(=O)(=O)C1CC[CH]N(C#N)SC1N=Cc1cccnn1 + hydrogen atom ([H])	94.8
C-H	CS(=O)(=O)C1CCCN(C#N)S[C]1N=Cc1cccnn1 + hydrogen atom ([H])	81.4
C-H	CS(=O)(=O)C1CCCN(C#N)SC1N=[C]c1cccnn1 + hydrogen atom ([H])	101.4
C-H	CS(=O)(=O)C1CCCN(C#N)SC1N=Cc1[c]ccnn1 + hydrogen atom ([H])	114.3
C-H	CS(=O)(=O)C1CCCN(C#N)SC1N=Cc1c[c]cnn1 + hydrogen atom ([H])	111.9
C-H	CS(=O)(=O)C1CCCN(C#N)SC1N=Cc1cc[c]nn1 + hydrogen atom ([H])	107.1

**Cc1ccc(-n2ccc(=O)cc2)cc1**

bond	radicals formed	enthalpy of homolysis (kcal/mol)
C-C	methyl radical ([CH3]) + O=c1ccn(-c2cc[c]cc2)cc1	104.3
C-N	Cc1cc[c]cc1 + O=C1C=C[N]C=C1	90.6
C-H	[CH2]c1ccc(-n2ccc(=O)cc2)cc1 + hydrogen atom ([H])	89.5
C-H	Cc1[c]cc(-n2ccc(=O)cc2)cc1 + hydrogen atom ([H])	113.0
C-H	Cc1c[c]c(-n2ccc(=O)cc2)cc1 + hydrogen atom ([H])	113.4
C-H	Cc1ccc(-n2[c]cc(=O)cc2)cc1 + hydrogen atom ([H])	111.8
C-H	Cc1ccc(-n2c[c]c(=O)cc2)cc1 + hydrogen atom ([H])	115.7